## Tautomers, computed (isolated molecules, 298.15 K, ±2 kJ/mol)

| tautomer A | tautomer B | ΔH (A to B) (kJ/mol) | ΔG (A to B) (kJ/mol) | B at equilibrium (%) |
| --- | --- | --- | --- | --- |
| CC(C)(C)CC(=O)CS | CC(C)(C)C=C(O)CS | 42 | 42 | <1 |
| CC(C)(C)CC(=O)CS | CC(C)(C)CC(O)=CS | 23 | 25 | <1 |
| CC(C)(C)CC(=O)CS | CC(C)(C)CC(O)C=S | 58 | 60 | <1 |
| CC(C)(C)CC(=O)CS(C)(=O)=O | CC(C)(C)C=C(O)CS(C)(=O)=O | 40 | 41 | <1 |
| CC(C)(C)CC(=O)CS(C)(=O)=O | CC(C)(C)CC(O)=CS(C)(=O)=O | 16 | 18 | <1 |
| CC(C)(C)CC(=O)C[N+](=O)[O-] | CC(C)(C)CC(O)=C[N+](=O)[O-] | -5 | 0 | 47 |
| CC(C)(C)CC(=O)C[N+](=O)[O-] | CC(C)(C)CC(=O)C=[N+]([O-])O | 11 | 16 | <1 |
| CC(C)(C)CC(=O)C[N+](=O)[O-] | CC(C)(C)C=C(O)C=[N+]([O-])O | 62 | 64 | <1 |
| CC(C)(C)CC(=O)C[N+](=O)[O-] | CC(C)(C)C=C(O)C[N+](=O)[O-] | 33 | 35 | <1 |